Geometry and vibrations, computed (isolated molecules, Å, at the energy minimum)

C#CCC(=O)N(C)CC(F)(F)F, C7H8F3NO

Frequencies (harmonic, cm-1): 44, 58, 69, 75, 94, 127, 175, 253, 265, 323, 330, 377, 399, 449, 475, 535, 539, 606, 653, 659, 666, 746, 794, 846, 946, 951, 976, 1024, 1126, 1155, 1183, 1202, 1240, 1302, 1308, 1325, 1342, 1426, 1448, 1469, 1476, 1495, 1502, 1535, 1743, 2178, 3054, 3071, 3080, 3127, 3134, 3154, 3168, 3462
Zero-point energy: 384 kJ/mol
Entropy at 298.15 K (vibrations below 60 cm^-1 counted as 60): 468.6 J/(mol K)
Rotational constants (GHz): 1.255, 0.690, 0.551

20
C7H8F3NO
C -2.9411 0.3690 -1.5689
C -1.7484 0.3587 -1.7389
H -0.0564 0.1170 -2.9547
H 2.0218 -1.6064 1.1468
C -0.2991 0.3324 -1.9176
C 0.3791 -0.7714 -1.1073
H 0.4787 -1.8244 1.9898
F 0.3995 2.4547 2.0441
F 1.5773 1.9052 0.3210
O 0.9229 -1.7002 -1.6715
F 1.8344 0.8501 2.1791
H 0.1251 1.3057 -1.6692
C 0.9252 1.4202 1.3829
C 0.9534 -1.7686 1.0131
N 0.3336 -0.6893 0.2563
H -3.9944 0.3756 -1.4361
H 0.8073 -2.6989 0.4748
H -0.8945 1.0007 0.3898
H -0.6589 0.1208 1.8904
C -0.1654 0.4493 0.9761

O=Cc1nccc(C2CC2)n1, C8H8N2O

Frequencies (harmonic, cm-1): 57, 91, 127, 140, 206, 251, 328, 394, 440, 470, 580, 639, 699, 732, 795, 799, 836, 849, 908, 927, 977, 1002, 1008, 1024, 1062, 1097, 1119, 1124, 1128, 1206, 1215, 1233, 1246, 1288, 1396, 1425, 1430, 1461, 1492, 1503, 1594, 1631, 1781, 2981, 3152, 3154, 3180, 3186, 3210, 3246, 3258
Zero-point energy: 389 kJ/mol
Entropy at 298.15 K (vibrations below 60 cm^-1 counted as 60): 401.8 J/(mol K)
Rotational constants (GHz): 1.689, 0.932, 0.630

19
C8H8N2O
C -1.9416 -0.9776 -1.2446
H 2.8647 2.8045 -0.5906
H -2.2763 0.8869 -0.1295
C 1.4941 1.1772 -0.0979
N 0.2903 0.6521 -0.3089
H -2.4979 -1.8346 -1.5908
C 2.1650 -0.4227 1.3426
C 0.9455 -1.0574 1.2033
C -1.3170 -1.0822 0.1297
N 2.4593 0.7077 0.6918
C -2.4961 -0.1697 -0.1250
H -3.4393 -0.4634 0.3082
H 2.9344 -0.8216 1.9907
H -1.3574 -0.4522 -1.9843
H -1.5044 -1.9873 0.6882
C 1.8459 2.4503 -0.8123
O 1.1003 3.0368 -1.5532
C 0.0067 -0.4772 0.3454
H 0.7238 -1.9696 1.7374

CO[C@]1(CCO)OCN[C@H](CO)[C@]1(O)C(=O)O, C9H17NO7

Frequencies (harmonic, cm-1): 38, 78, 90, 108, 125, 138, 144, 159, 182, 202, 229, 238, 258, 293, 312, 342, 348, 369, 382, 420, 461, 464, 477, 493, 515, 517, 572, 592, 611, 649, 658, 700, 766, 852, 877, 902, 933, 944, 960, 979, 1008, 1057, 1065, 1098, 1104, 1113, 1119, 1134, 1142, 1160, 1174, 1182, 1203, 1222, 1230, 1240, 1249, 1280, 1289, 1305, 1340, 1355, 1382, 1393, 1405, 1430, 1433, 1452, 1461, 1467, 1478, 1489, 1498, 1509, 1521, 1525, 1529, 1538, 1814, 2994, 3010, 3012, 3020, 3065, 3072, 3076, 3097, 3127, 3134, 3149, 3170, 3252, 3523, 3666, 3774, 3799
Zero-point energy: 746 kJ/mol
Entropy at 298.15 K (vibrations below 60 cm^-1 counted as 60): 537.3 J/(mol K)
Rotational constants (GHz): 0.696, 0.396, 0.367

34
C9H17NO7
H 2.7601 1.9899 0.9404
O 3.2413 2.1985 0.1341
O 0.9317 -1.8122 0.5784
O -2.2163 -0.4225 1.5325
C -0.9944 -0.9231 1.6243
H 2.9629 1.9076 -1.8353
O -0.5698 -3.6679 -0.9708
H 1.3579 0.1931 -1.7609
H 2.4216 -0.1850 -0.4246
C -0.0943 -0.8728 0.3722
H 0.0462 2.8092 1.8456
O -0.5647 -1.4043 2.6424
O 1.0367 1.0358 1.4059
H -2.0542 -2.7422 0.1511
C 2.3589 1.9017 -0.9296
C 0.1914 1.8146 2.2605
H -2.4821 -0.4517 -1.8783
C -0.8661 -1.2630 -0.8990
H -2.3705 -0.1773 0.5861
O -0.5050 1.4582 -0.2137
C 0.5195 0.5592 0.1941
H 0.7277 1.8770 3.2018
H -0.1498 -1.3113 -1.7269
C 1.6935 0.5389 -0.7835
H -2.2443 -2.7467 -1.6008
H 0.1560 -3.4821 -0.3650
H 0.9901 -1.9081 1.5424
N -1.8680 -0.2120 -1.1091
H 1.5958 2.6800 -1.0330
H -0.5414 1.0107 -2.2241
H -1.9662 1.8296 -1.5325
C -1.5146 -2.6400 -0.7962
H -0.7761 1.3527 2.4305
C -1.2135 1.0655 -1.3595

CC(C)ONc1ccnc(B(O)O)c1, C8H13BN2O3

Frequencies (harmonic, cm-1): 35, 45, 53, 78, 121, 138, 197, 213, 223, 262, 289, 315, 324, 405, 409, 431, 479, 509, 544, 548, 573, 604, 687, 722, 730, 768, 772, 838, 848, 911, 931, 940, 948, 960, 984, 1008, 1023, 1072, 1083, 1117, 1152, 1158, 1185, 1208, 1260, 1287, 1317, 1368, 1373, 1383, 1413, 1421, 1454, 1462, 1487, 1490, 1494, 1502, 1514, 1520, 1613, 1648, 3033, 3041, 3047, 3119, 3129, 3133, 3135, 3171, 3191, 3227, 3540, 3742, 3860
Zero-point energy: 575 kJ/mol
Entropy at 298.15 K (vibrations below 60 cm^-1 counted as 60): 495.6 J/(mol K)
Rotational constants (GHz): 1.098, 0.382, 0.291

27
C8H13BN2O3
H -4.5188 0.7702 -0.8092
C -1.9700 0.5476 1.3787
H 3.1868 -1.6713 -0.6683
C 0.4477 0.3098 2.6121
H 1.1723 -1.0065 -3.7872
H 0.1829 0.2576 -3.0433
C 2.9254 -1.3582 -1.6769
O -3.5950 0.6665 -0.5720
H -4.1140 0.8490 2.5243
H 2.9400 -2.2365 -2.3214
O 1.5079 0.4317 -0.8350
H 3.6732 -0.6515 -2.0368
C 0.4062 0.2637 1.2187
C 1.5541 -0.7186 -1.6988
H 1.3844 0.2145 3.1446
H 2.3844 0.4808 0.9176
H -0.9150 0.3750 -0.4807
N -1.9335 0.5920 2.7273
O -4.4613 0.8562 1.6223
C -0.7384 0.4744 3.3091
H 1.8917 0.5583 -3.3886
C -0.8319 0.3875 0.5948
B -3.4152 0.6980 0.7758
N 1.5843 0.0176 0.5084
H -0.7250 0.5152 4.3907
H 0.8038 -1.4299 -1.3427
C 1.1731 -0.1932 -3.0635

CN(C)[C@H]1CCC[C@@H](C(=O)O)C1, C9H17NO2

Frequencies (harmonic, cm-1): 45, 107, 111, 150, 203, 218, 240, 266, 307, 349, 362, 394, 413, 465, 478, 501, 565, 617, 722, 765, 780, 806, 851, 897, 901, 929, 944, 1011, 1028, 1054, 1062, 1069, 1095, 1116, 1124, 1135, 1144, 1176, 1201, 1236, 1261, 1280, 1312, 1321, 1336, 1351, 1362, 1378, 1385, 1394, 1400, 1407, 1444, 1474, 1485, 1493, 1497, 1503, 1505, 1506, 1513, 1518, 1532, 1802, 2942, 2967, 2981, 3014, 3026, 3035, 3040, 3044, 3082, 3086, 3093, 3094, 3100, 3104, 3108, 3149, 3154
Zero-point energy: 684 kJ/mol
Entropy at 298.15 K (vibrations below 60 cm^-1 counted as 60): 437.3 J/(mol K)
Rotational constants (GHz): 1.297, 0.829, 0.658

29
C9H17NO2
H -2.6803 -0.3374 -1.5600
N -0.5845 -0.1186 -1.2599
H -1.1373 1.3208 -2.7211
H -0.2168 -1.7267 0.9817
H -0.8957 -1.4061 2.5653
O 1.8076 -1.2031 -0.8432
C 0.6794 1.3710 0.2735
C -0.4031 -0.9365 1.7133
C 0.9150 -0.3143 2.1567
C 2.4180 -0.5959 0.1729
H -1.4523 0.9244 1.8670
C -0.3208 0.6246 -2.4920
H -2.3012 -0.2516 0.8991
H 2.4213 1.0236 1.4516
C -1.7711 -0.9445 -1.4614
C -0.6944 0.8030 -0.1086
H -1.9008 -1.6437 -0.6412
H -1.3425 1.6423 -0.4042
C -1.3094 0.1376 1.1214
H -1.6409 -1.5188 -2.3758
H 0.7049 0.4159 2.9433
C 1.6334 0.4148 1.0099
H 0.8727 -0.8690 -0.9691
H 0.4864 2.2034 0.9548
H 1.5845 -1.0609 2.5835
O 3.5576 -0.8661 0.4616
H 0.6056 1.1851 -2.4131
H -0.2163 -0.0783 -3.3154
H 1.1812 1.8051 -0.5906

COC(=O)CC(=O)Nc1cccc(C(C)(C)C)c1, C14H19NO3

Frequencies (harmonic, cm-1): 6, 26, 41, 56, 73, 79, 125, 128, 155, 177, 233, 236, 243, 257, 278, 318, 324, 335, 342, 366, 379, 388, 404, 469, 475, 504, 534, 550, 630, 654, 688, 715, 725, 757, 761, 800, 846, 904, 927, 932, 948, 953, 958, 964, 968, 975, 986, 1015, 1044, 1049, 1056, 1118, 1144, 1186, 1193, 1209, 1224, 1243, 1246, 1248, 1253, 1293, 1310, 1334, 1359, 1386, 1400, 1401, 1430, 1442, 1471, 1483, 1487, 1492, 1497, 1498, 1508, 1510, 1513, 1520, 1528, 1609, 1645, 1662, 1740, 1780, 3027, 3028, 3032, 3059, 3071, 3101, 3102, 3109, 3109, 3116, 3120, 3140, 3156, 3172, 3189, 3192, 3216, 3251, 3513
Zero-point energy: 818 kJ/mol
Entropy at 298.15 K (vibrations below 60 cm^-1 counted as 60): 580.7 J/(mol K)
Rotational constants (GHz): 1.042, 0.172, 0.153

37
C14H19NO3
C 0.3485 -0.6985 -0.0830
C 2.4967 -0.0295 1.5501
O -1.3984 -3.0413 -2.7541
H -0.8034 1.9015 2.7060
H 0.1960 3.1934 0.7309
C 1.3210 2.1294 2.2696
C -2.3316 -2.3116 -3.0027
C 2.5158 -1.2129 0.8136
H -3.2349 -0.3912 -2.8257
H -2.8781 -4.5264 -4.2991
H -1.7836 -3.5244 -5.2685
O -2.1522 0.6623 -0.8089
C -1.8351 -0.4336 -1.2359
C 1.4025 0.8280 1.4783
H 2.7660 1.6083 3.8156
O -3.1168 -2.4770 -4.0672
H 3.3705 -1.8717 0.8782
H 2.4809 3.3353 3.6164
C 0.3258 0.4810 0.6531
H 3.3429 0.2102 2.1755
C 1.4516 -1.5531 -0.0005
H 1.4659 -2.4713 -0.5735
N -0.7013 -1.1053 -0.9274
H 1.0522 4.2371 1.8675
C 0.1349 2.0548 3.2377
H -3.6259 -1.5148 -1.5548
C -2.7948 -3.6137 -4.8824
C 1.1139 3.3034 1.3063
C 2.5878 2.3925 3.0794
H 3.4653 2.4712 2.4370
H 0.0567 2.9834 3.8055
C -2.8044 -1.1468 -2.1744
H 1.9460 3.3785 0.6058
H -0.5363 1.1204 0.5725
H -0.5912 -1.9965 -1.3939
H -3.5182 -3.6031 -5.6882
H 0.2650 1.2319 3.9412